Calculated reaction thermochemistry (isolated molecules, 298.15 K, machine-learned potential, ±3 kJ/mol):

| reaction | type | ΔH (kJ/mol) | ΔG (kJ/mol) |
| --- | --- | --- | --- |
| COc1cc(OC)[nH]n1 + chlorine, ClCl = COc1cc(OCCl)[nH]n1 + hydrogen chloride, Cl | chlorination of a saturated carbon | -121 | -118 |
| COc1cc(OC)[nH]n1 + nitric acid, O[N+](=O)[O-] = COc1n[nH]c(OC)c1[N+](=O)[O-] + water, O | nitration of the aromatic ring with nitric acid | -98 | -92 |